Computed enthalpies of homolysis (gas phase, 298.15 K, machine-learned potential, ±0.5 kcal/mol)

**OCc1cccc(CCCl)c1**

| bond | radicals formed | enthalpy of homolysis (kcal/mol) |
| --- | --- | --- |
| C-O | [OH] (hydroxyl radical) + [CH2]c1cccc(CCCl)c1 | 81.2 |
| C-C | [CH2]O + ClCCc1c[c]ccc1 | 99.0 |
| C-C | OCc1c[c]ccc1 + [CH2]CCl | 102.5 |
| C-C | [CH2]c1cccc(CO)c1 + [CH2]Cl | 76.8 |
| C-Cl | [CH2]Cc1cccc(CO)c1 + [Cl] (chlorine atom) | 85.3 |
| O-H | [O]Cc1cccc(CCCl)c1 + [H] (hydrogen atom) | 104.9 |
| C-H | O[CH]c1cccc(CCCl)c1 + [H] (hydrogen atom) | 83.0 |
| C-H | OCc1[c]ccc(CCCl)c1 + [H] (hydrogen atom) | 113.0 |
| C-H | OCc1c[c]cc(CCCl)c1 + [H] (hydrogen atom) | 112.7 |
| C-H | OCc1cc[c]c(CCCl)c1 + [H] (hydrogen atom) | 112.9 |
| C-H | OCc1cccc([CH]CCl)c1 + [H] (hydrogen atom) | 88.5 |
| C-H | OCc1cccc(C[CH]Cl)c1 + [H] (hydrogen atom) | 98.0 |
| C-H | OCc1[c]c(CCCl)ccc1 + [H] (hydrogen atom) | 113.3 |

**OCc1cccc(CCF)c1**

| bond | radicals formed | enthalpy of homolysis (kcal/mol) |
| --- | --- | --- |
| C-O | [OH] (hydroxyl radical) + [CH2]c1cccc(CCF)c1 | 81.2 |
| C-C | [CH2]O + FCCc1c[c]ccc1 | 99.0 |
| C-C | OCc1c[c]ccc1 + [CH2]CF | 103.5 |
| C-C | [CH2]c1cccc(CO)c1 + [CH2]F | 80.0 |
| C-F | [CH2]Cc1cccc(CO)c1 + [F] (fluorine atom) | 113.4 |
| O-H | [O]Cc1cccc(CCF)c1 + [H] (hydrogen atom) | 105.0 |
| C-H | O[CH]c1cccc(CCF)c1 + [H] (hydrogen atom) | 83.5 |
| C-H | OCc1[c]ccc(CCF)c1 + [H] (hydrogen atom) | 112.9 |
| C-H | OCc1c[c]cc(CCF)c1 + [H] (hydrogen atom) | 112.6 |
| C-H | OCc1cc[c]c(CCF)c1 + [H] (hydrogen atom) | 112.9 |
| C-H | OCc1cccc([CH]CF)c1 + [H] (hydrogen atom) | 89.5 |
| C-H | OCc1cccc(C[CH]F)c1 + [H] (hydrogen atom) | 99.8 |
| C-H | OCc1[c]c(CCF)ccc1 + [H] (hydrogen atom) | 112.7 |

**Oc1cccc(CCBr)c1**

| bond | radicals formed | enthalpy of homolysis (kcal/mol) |
| --- | --- | --- |
| C-O | [OH] (hydroxyl radical) + BrCCc1c[c]ccc1 | 111.5 |
| C-C | Oc1c[c]ccc1 + [CH2]CBr | 100.9 |
| C-C | [CH2]c1cccc(O)c1 + [CH2]Br | 78.0 |
| C-Br | [CH2]Cc1cccc(O)c1 + [Br] (bromine atom) | 71.7 |
| O-H | [O]c1cccc(CCBr)c1 + [H] (hydrogen atom) | 88.0 |
| C-H | Oc1[c]ccc(CCBr)c1 + [H] (hydrogen atom) | 113.6 |
| C-H | Oc1c[c]cc(CCBr)c1 + [H] (hydrogen atom) | 112.8 |
| C-H | Oc1cc[c]c(CCBr)c1 + [H] (hydrogen atom) | 113.8 |
| C-H | Oc1cccc([CH]CBr)c1 + [H] (hydrogen atom) | 86.7 |
| C-H | Oc1cccc(C[CH]Br)c1 + [H] (hydrogen atom) | 99.3 |
| C-H | Oc1[c]c(CCBr)ccc1 + [H] (hydrogen atom) | 113.5 |

**Oc1cccc(CCC(F)(F)F)c1**

| bond | radicals formed | enthalpy of homolysis (kcal/mol) |
| --- | --- | --- |
| C-O | [OH] (hydroxyl radical) + FC(F)(F)CCc1c[c]ccc1 | 111.6 |
| C-C | Oc1c[c]ccc1 + [CH2]CC(F)(F)F | 103.6 |
| C-C | [CH2]c1cccc(O)c1 + [CH2]C(F)(F)F | 81.0 |
| C-C | [CH2]Cc1cccc(O)c1 + F[C](F)F | 101.9 |
| C-F | Oc1cccc(CC[C](F)F)c1 + [F] (fluorine atom) | 127.6 |
| O-H | [O]c1cccc(CCC(F)(F)F)c1 + [H] (hydrogen atom) | 88.1 |
| C-H | Oc1[c]ccc(CCC(F)(F)F)c1 + [H] (hydrogen atom) | 113.6 |
| C-H | Oc1c[c]cc(CCC(F)(F)F)c1 + [H] (hydrogen atom) | 112.8 |
| C-H | Oc1cc[c]c(CCC(F)(F)F)c1 + [H] (hydrogen atom) | 113.8 |
| C-H | Oc1cccc([CH]CC(F)(F)F)c1 + [H] (hydrogen atom) | 89.2 |
| C-H | Oc1cccc(C[CH]C(F)(F)F)c1 + [H] (hydrogen atom) | 102.5 |
| C-H | Oc1[c]c(CCC(F)(F)F)ccc1 + [H] (hydrogen atom) | 113.5 |